# Bonds broken and formed (calculated, isolated molecules, 298.15 K, bond dissociation enthalpies in kJ/mol, machine-learned potential, ±2 kJ/mol)

SCCCc1ccccc1 + C → Cc1ccc(CCCS)cc1 + [H][H]
Broken: C-H in SCCCc1ccccc1 472.3, C-H in C 438.0
Formed: C-C in Cc1ccc(CCCS)cc1 432.2, H-H in [H][H] 435.4
ΔH = 910.3 - 867.6 = 42.7 kJ/mol

O=CCOC(=O)c1ccccc1 + Br → O=C(OCBr)c1ccccc1 + C=O
Broken: C-C in O=CCOC(=O)c1ccccc1 337.0, Br-H in Br 364.7
Formed: C-Br in O=C(OCBr)c1ccccc1 283.7, C-H in C=O 368.5
ΔH = 701.7 - 652.2 = 49.5 kJ/mol

CN(C)CNS(=O)(=O)CCO + Cl → CN(C)CNS(=O)(=O)CCCl + O
Broken: C-O in CN(C)CNS(=O)(=O)CCO 406.0, Cl-H in Cl 431.1
Formed: C-Cl in CN(C)CNS(=O)(=O)CCCl 343.7, O-H in O 496.4
ΔH = 837.1 - 840.1 = -3.0 kJ/mol